# Calculated conformers (gas phase, atoms numbered as in the SMILES, hydrogens last, ±0.4 kJ/mol)

## OCNc1cccc(Cc2ccccc2)c1

conformer: shape | energy above the lowest (kJ/mol)
1: H17-O1-C2-N3 -61°; O1-C2-N3-C4 66°; C2-N3-C4-C5 22°; C7-C8-C9-C10 -115°; C8-C9-C10-C11 59° | 0.00
2: H17-O1-C2-N3 -62°; O1-C2-N3-C4 65°; C2-N3-C4-C5 25°; C7-C8-C9-C10 120°; C8-C9-C10-C11 119° | 0.17
3: H17-O1-C2-N3 -62°; O1-C2-N3-C4 65°; C2-N3-C4-C5 24°; C7-C8-C9-C10 66°; C8-C9-C10-C11 -116° | 0.45
4: H17-O1-C2-N3 -62°; O1-C2-N3-C4 65°; C2-N3-C4-C5 -159°; C7-C8-C9-C10 -95°; C8-C9-C10-C11 6° | 1.08
5: H17-O1-C2-N3 -47°; O1-C2-N3-C4 -82°; C2-N3-C4-C5 -159°; C7-C8-C9-C10 -64°; C8-C9-C10-C11 115° | 1.87

## OCNc1cccc(Cl)c1

1: H11-O1-C2-N3 -64°; O1-C2-N3-C4 66°; C2-N3-C4-C5 -159° | 0.00
2: H11-O1-C2-N3 -49°; O1-C2-N3-C4 -82°; C2-N3-C4-C5 23° | 0.88
3: H11-O1-C2-N3 49°; O1-C2-N3-C4 82°; C2-N3-C4-C5 158° | 1.08
4: H11-O1-C2-N3 -173°; O1-C2-N3-C4 67°; C2-N3-C4-C5 -171° | 7.41
5: H11-O1-C2-N3 -178°; O1-C2-N3-C4 68°; C2-N3-C4-C5 10° | 8.01

## OCc1cccc(NCCl)c1

1: H12-O1-C2-C3 56°; O1-C2-C3-C4 -130°; C6-C7-N8-C9 -171°; C7-N8-C9-Cl10 69° | 0.00
2: H12-O1-C2-C3 53°; O1-C2-C3-C4 46°; C6-C7-N8-C9 9°; C7-N8-C9-Cl10 68° | 1.25
3: H12-O1-C2-C3 -179°; O1-C2-C3-C4 177°; C6-C7-N8-C9 10°; C7-N8-C9-Cl10 68° | 3.13
4: H12-O1-C2-C3 171°; O1-C2-C3-C4 -23°; C6-C7-N8-C9 -174°; C7-N8-C9-Cl10 68° | 4.87

## Oc1cccc(NCBr)c1

1: H11-O1-C2-C3 2°; C5-C6-N7-C8 -171°; C6-N7-C8-Br9 69° | 0.00
2: H11-O1-C2-C3 -2°; C5-C6-N7-C8 10°; C6-N7-C8-Br9 69° | 0.14
3: H11-O1-C2-C3 177°; C5-C6-N7-C8 -176°; C6-N7-C8-Br9 70° | 0.23
4: H11-O1-C2-C3 -179°; C5-C6-N7-C8 -9°; C6-N7-C8-Br9 -70° | 2.08